Computed vibrations (gas phase, harmonic):

**NCCC(=O)NCCl, C4H9ClN2O**

Harmonic vibrations (cm^-1): 49, 70, 86, 188, 196, 299, 302, 347, 428, 488, 580, 683, 708, 777, 820, 855, 918, 959, 1024, 1045, 1104, 1152, 1166, 1262, 1282, 1305, 1320, 1344, 1383, 1430, 1466, 1480, 1521, 1583, 1658, 1761, 3018, 3038, 3085, 3120, 3125, 3201, 3466, 3504, 3590
Zero-point energy: 372 kJ/mol
Entropy at 298.15 K (vibrations below 60 cm^-1 counted as 60): 397.5 J/(mol K)
Rotational constants (GHz): 2.697, 0.924, 0.761

**O=C(Nc1ccccc1)n1nnnc1F, C8H6FN5O**

Harmonic vibrations (cm^-1): 28, 45, 64, 92, 148, 220, 237, 259, 342, 350, 412, 452, 509, 512, 619, 626, 627, 701, 703, 722, 742, 750, 767, 840, 847, 894, 924, 987, 993, 1008, 1017, 1051, 1110, 1124, 1140, 1176, 1194, 1204, 1270, 1300, 1340, 1342, 1364, 1484, 1492, 1537, 1589, 1629, 1651, 1656, 1836, 3175, 3193, 3203, 3215, 3252, 3577
Zero-point energy: 386 kJ/mol
Entropy at 298.15 K (vibrations below 60 cm^-1 counted as 60): 455.1 J/(mol K)
Rotational constants (GHz): 1.857, 0.298, 0.257

**CC(C)(C)[C@@H]1C=CCC[C@H]1c1ccco1, C14H20O**

Harmonic vibrations (cm^-1): 42, 51, 68, 118, 131, 194, 222, 230, 264, 275, 291, 319, 323, 338, 381, 394, 424, 448, 509, 522, 586, 609, 670, 705, 733, 745, 773, 811, 826, 847, 874, 897, 902, 930, 945, 952, 956, 960, 966, 1002, 1022, 1032, 1035, 1048, 1062, 1088, 1106, 1133, 1165, 1176, 1204, 1212, 1222, 1248, 1255, 1269, 1279, 1313, 1342, 1352, 1371, 1382, 1391, 1401, 1404, 1426, 1430, 1438, 1480, 1487, 1491, 1495, 1501, 1512, 1517, 1527, 1550, 1634, 1700, 2997, 3017, 3024, 3025, 3030, 3054, 3062, 3072, 3096, 3098, 3102, 3108, 3112, 3113, 3114, 3151, 3175, 3256, 3267, 3290
Zero-point energy: 814 kJ/mol
Entropy at 298.15 K (vibrations below 60 cm^-1 counted as 60): 492.7 J/(mol K)
Rotational constants (GHz): 0.996, 0.436, 0.387

**CCOC(=O)[C@@H](O)OC(C)=O, C6H10O5**

Harmonic vibrations (cm^-1): 47, 62, 62, 84, 118, 129, 172, 195, 240, 307, 329, 355, 385, 424, 501, 542, 608, 624, 708, 793, 840, 863, 892, 958, 1024, 1054, 1064, 1074, 1129, 1169, 1206, 1256, 1288, 1326, 1342, 1400, 1406, 1420, 1430, 1478, 1480, 1487, 1495, 1503, 1513, 1799, 1809, 3052, 3067, 3090, 3110, 3129, 3140, 3144, 3159, 3184, 3754
Zero-point energy: 438 kJ/mol
Entropy at 298.15 K (vibrations below 60 cm^-1 counted as 60): 462.1 J/(mol K)
Rotational constants (GHz): 1.489, 0.943, 0.708

**C=C(/C=C\[S@@](C)=O)SC, C6H10OS2**

Harmonic vibrations (cm^-1): 40, 80, 113, 132, 142, 177, 200, 215, 262, 298, 349, 378, 399, 568, 592, 659, 684, 695, 733, 773, 784, 938, 952, 956, 975, 980, 982, 998, 1102, 1168, 1282, 1321, 1355, 1358, 1428, 1453, 1469, 1472, 1483, 1609, 1656, 3047, 3052, 3136, 3145, 3149, 3152, 3155, 3161, 3164, 3249
Zero-point energy: 386 kJ/mol
Entropy at 298.15 K (vibrations below 60 cm^-1 counted as 60): 439.3 J/(mol K)
Rotational constants (GHz): 1.917, 0.797, 0.711